**Calculated conformers (isolated molecules, atoms numbered as in the SMILES, hydrogens last, machine-learned potential, ±0.1 kcal/mol)**

CC(C)c1cccc(C(=O)OCS(C)(=O)=O)c1

conformer,shape,ΔE (kcal/mol)
1,C1-C2-C4-C5 116°; C7-C8-C9-O10 -177°; C8-C9-O11-C12 180°; C9-O11-C12-S13 97°; O11-C12-S13-C14 -67°,0.00
2,C1-C2-C4-C5 -61°; C7-C8-C9-O10 4°; C8-C9-O11-C12 179°; C9-O11-C12-S13 97°; O11-C12-S13-C14 -70°,0.05
3,C1-C2-C4-C5 -63°; C7-C8-C9-O10 -177°; C8-C9-O11-C12 179°; C9-O11-C12-S13 97°; O11-C12-S13-C14 -69°,0.08
4,C1-C2-C4-C5 153°; C7-C8-C9-O10 6°; C8-C9-O11-C12 180°; C9-O11-C12-S13 97°; O11-C12-S13-C14 -68°,0.25
5,C1-C2-C4-C5 -96°; C7-C8-C9-O10 -175°; C8-C9-O11-C12 -180°; C9-O11-C12-S13 98°; O11-C12-S13-C14 -66°,0.41

CC/C=C/[C@@H]1C[C@@H]1CC(C)=O

conformer,shape,ΔE (kcal/mol)
1,C1-C2-C3-C4 -115°; C3-C4-C5-C6 -16°; C6-C7-C8-C9 -150°; C7-C8-C9-C10 177°,0.00
2,C1-C2-C3-C4 111°; C3-C4-C5-C6 -162°; C6-C7-C8-C9 -133°; C7-C8-C9-C10 -38°,0.06
3,C1-C2-C3-C4 119°; C3-C4-C5-C6 -22°; C6-C7-C8-C9 -151°; C7-C8-C9-C10 179°,0.19
4,C1-C2-C3-C4 -120°; C3-C4-C5-C6 -157°; C6-C7-C8-C9 -153°; C7-C8-C9-C10 166°,0.46
5,C1-C2-C3-C4 2°; C3-C4-C5-C6 -156°; C6-C7-C8-C9 -150°; C7-C8-C9-C10 160°,0.48

CC/C=C\[C@@H]1C[C@@H]1CC(C)=O

conformer,shape,ΔE (kcal/mol)
1,C1-C2-C3-C4 118°; C3-C4-C5-C6 171°; C6-C7-C8-C9 -148°; C7-C8-C9-C10 160°,0.00
2,C1-C2-C3-C4 119°; C3-C4-C5-C6 -159°; C6-C7-C8-C9 -137°; C7-C8-C9-C10 -33°,0.95
3,C1-C2-C3-C4 119°; C3-C4-C5-C6 -165°; C6-C7-C8-C9 -167°; C7-C8-C9-C10 63°,0.98
4,C1-C2-C3-C4 116°; C3-C4-C5-C6 -49°; C6-C7-C8-C9 -154°; C7-C8-C9-C10 178°,1.20
5,C1-C2-C3-C4 117°; C3-C4-C5-C6 151°; C6-C7-C8-C9 91°; C7-C8-C9-C10 -177°,1.77